## Calculated geometry (gas phase, Å, at the energy minimum)

22
C6H12BNO2
O -0.9556 4.1663 -1.2466
H 1.1473 -2.8274 2.3223
H -1.6643 3.8715 -1.8187
H -0.0408 -0.6861 1.8369
C -1.3172 -2.3059 1.2422
C 0.0320 -0.8664 -0.2618
H 1.2334 -3.1710 0.5950
H 2.1120 -1.7929 1.2615
H 0.0628 1.1644 0.3075
O 1.2640 3.6863 -0.6356
H 1.1589 4.5310 -0.1944
H -1.3382 -3.1146 0.5098
C 0.0719 0.4484 -0.5079
C 1.1913 -2.3695 1.3345
C 0.1376 0.9765 -1.8698
C -0.0343 -1.4892 1.0962
N 0.1484 2.2019 -2.2014
H -2.1992 -1.6862 1.0883
H 0.0493 -1.5544 -1.1052
B 0.1406 3.3485 -1.3307
H -1.3759 -2.7507 2.2353
H 0.1761 0.2195 -2.6576
SMILES: CC(C)/C=C/C=N\B(O)O